Conformers, computed (gas phase, atoms numbered as in the SMILES, hydrogens last, ±0.004 eV)

**C#CCC(=O)/C=C/[C@H](O)CC**

conformer,shape,relative energy (eV)
1,C2-C3-C4-O5 -134°; C3-C4-C6-C7 180°; C6-C7-C8-O9 10°; C7-C8-O9-H18 62°; C7-C8-C10-C11 -173°,0.000
2,C2-C3-C4-O5 115°; C3-C4-C6-C7 -3°; C6-C7-C8-O9 -124°; C7-C8-O9-H18 56°; C7-C8-C10-C11 -65°,0.006
3,C2-C3-C4-O5 -128°; C3-C4-C6-C7 -175°; C6-C7-C8-O9 10°; C7-C8-O9-H18 61°; C7-C8-C10-C11 64°,0.011
4,C2-C3-C4-O5 -130°; C3-C4-C6-C7 179°; C6-C7-C8-O9 -122°; C7-C8-O9-H18 55°; C7-C8-C10-C11 -65°,0.015
5,C2-C3-C4-O5 -117°; C3-C4-C6-C7 4°; C6-C7-C8-O9 -126°; C7-C8-O9-H18 60°; C7-C8-C10-C11 58°,0.021

**C#CCC(=O)/C=C\[C@H](O)CC**

conformer,shape,relative energy (eV)
1,C2-C3-C4-O5 -139°; C3-C4-C6-C7 -165°; C6-C7-C8-O9 -72°; C7-C8-O9-H18 71°; C7-C8-C10-C11 -176°; hydrogen bond O9-H···O5 2.00 Å,0.000
2,C2-C3-C4-O5 129°; C3-C4-C6-C7 -160°; C6-C7-C8-O9 -71°; C7-C8-O9-H18 71°; C7-C8-C10-C11 -177°; hydrogen bond O9-H···O5 2.00 Å,0.004
3,C2-C3-C4-O5 -137°; C3-C4-C6-C7 -162°; C6-C7-C8-O9 -75°; C7-C8-O9-H18 71°; C7-C8-C10-C11 -65°; hydrogen bond O9-H···O5 2.03 Å,0.012
4,C2-C3-C4-O5 -136°; C3-C4-C6-C7 -168°; C6-C7-C8-O9 -69°; C7-C8-O9-H18 70°; C7-C8-C10-C11 68°; hydrogen bond O9-H···O5 1.95 Å,0.031
5,C2-C3-C4-O5 130°; C3-C4-C6-C7 -162°; C6-C7-C8-O9 -68°; C7-C8-O9-H18 70°; C7-C8-C10-C11 68°; hydrogen bond O9-H···O5 1.95 Å,0.034

**C#CC[C@H]1O[C@H]1C(C)(C)C**

conformer,shape,relative energy (eV)
1,C2-C3-C4-O5 -151°; O5-C6-C7-C8 46°,0.000
2,C2-C3-C4-O5 95°; O5-C6-C7-C8 45°,0.063

**C#CC[C@H]1O[C@@H]1C(C)(C)C**

conformer,shape,relative energy (eV)
1,C2-C3-C4-O5 -163°; O5-C6-C7-C8 71°,0.000
2,C2-C3-C4-O5 82°; O5-C6-C7-C8 -49°,0.038